Computed conformers (isolated molecules, atoms numbered as in the SMILES, hydrogens last, from a machine-learned potential, ±0.4 kJ/mol):

N[C@H]1[C@@H](C[C@H](O)Cl)[C@H]1B(O)O:

conformer: shape, relative energy (kJ/mol)
1: H12-N1-C2-C3 -167°; C2-C3-C4-C5 150°; C3-C4-C5-O6 -174°; C4-C5-O6-H19 -56°; C3-C8-B9-O10 60°; hydrogen bond O10-H···N1 1.90 Å, 0.00
2: H12-N1-C2-C3 85°; C2-C3-C4-C5 -99°; C3-C4-C5-O6 -178°; C4-C5-O6-H19 178°; C3-C8-B9-O10 148°, 32.25

N[C@H]1[C@H](CF)c2[nH]cnc2N1C(F)(F)F:

1: H16-N1-C2-C3 -67°; C2-C3-C4-F5 -178°; C10-N11-C12-F13 -57°, 0.00
2: H16-N1-C2-C3 -70°; C2-C3-C4-F5 -64°; C10-N11-C12-F13 -176°, 6.56
3: H16-N1-C2-C3 -180°; C2-C3-C4-F5 66°; C10-N11-C12-F13 -63°, 8.25
4: H16-N1-C2-C3 176°; C2-C3-C4-F5 66°; C10-N11-C12-F13 -67°, 12.27
5: H16-N1-C2-C3 -170°; C2-C3-C4-F5 66°; C10-N11-C12-F13 178°, 13.62

N[C@H]1[C@@H](CF)c2[nH]cnc2N1C(F)(F)F:

1: H16-N1-C2-C3 167°; C2-C3-C4-F5 174°; C10-N11-C12-F13 -57°, 0.00
2: H16-N1-C2-C3 170°; C2-C3-C4-F5 59°; C10-N11-C12-F13 -57°, 1.97
3: H16-N1-C2-C3 174°; C2-C3-C4-F5 178°; C10-N11-C12-F13 174°, 4.16
4: H16-N1-C2-C3 179°; C2-C3-C4-F5 -75°; C10-N11-C12-F13 -58°, 11.69
5: H16-N1-C2-C3 -166°; C2-C3-C4-F5 -63°; C10-N11-C12-F13 59°, 12.12

N[C@H]1[C@H](Cl)[C@]1(Cl)/N=N/c1cnon1:

1: H14-N1-C2-C3 -38°; C3-C5-N7-N8 152°; N7-N8-C9-C10 5°, 0.00
2: H14-N1-C2-C3 85°; C3-C5-N7-N8 148°; N7-N8-C9-C10 5°, 6.26
3: H14-N1-C2-C3 -152°; C3-C5-N7-N8 -59°; N7-N8-C9-C10 -3°, 12.42
4: H14-N1-C2-C3 -155°; C3-C5-N7-N8 146°; N7-N8-C9-C10 151°, 16.04

N[C@H]1[C@@H](Cl)[C@@]1(Cl)/N=N/c1cnon1:

1: H14-N1-C2-C3 -29°; C3-C5-N7-N8 -148°; N7-N8-C9-C10 -4°, 0.00
2: H14-N1-C2-C3 -153°; C3-C5-N7-N8 -148°; N7-N8-C9-C10 -152°, 4.46
3: H14-N1-C2-C3 -37°; C3-C5-N7-N8 -146°; N7-N8-C9-C10 -157°, 8.03
4: H14-N1-C2-C3 -33°; C3-C5-N7-N8 -146°; N7-N8-C9-C10 160°, 8.76
5: H14-N1-C2-C3 -138°; C3-C5-N7-N8 127°; N7-N8-C9-C10 -1°, 16.74

N[C@H]1[C@H](Cl)CS[C@H]1NC(=O)C1CCCCC1:

1: H17-N1-C2-C3 68°; S6-C7-N8-C9 -156°; C7-N8-C9-O10 3°; N8-C9-C11-C12 -121°; C9 on C11 equatorial, 0.00
2: H17-N1-C2-C3 -177°; S6-C7-N8-C9 -145°; C7-N8-C9-O10 -10°; N8-C9-C11-C12 8°; C9 on C11 equatorial, 10.01
3: H17-N1-C2-C3 -178°; S6-C7-N8-C9 -144°; C7-N8-C9-O10 -11°; N8-C9-C11-C12 49°; C9 on C11 equatorial, 11.22
4: H17-N1-C2-C3 69°; S6-C7-N8-C9 -156°; C7-N8-C9-O10 2°; N8-C9-C11-C12 -136°, 23.95